Computed enthalpies of homolysis (gas phase, 298.15 K, from a machine-learned potential, ±0.5 kcal/mol)

**CP(C)C1CCNC1N**

bond: radicals formed | enthalpy of homolysis (kcal/mol)
- C-P: C[P]C + NC1[CH]CCN1 | 71.5
- C-P: [CH3] + C[P]C1CCNC1N | 74.7
- C-N: CP(C)C1[CH]NCC1 + [NH2] | 81.5
- C-H: CP(C)C1CCN[C]1N + [H] | 90.6
- C-H: CP(C)C1C[CH]NC1N + [H] | 90.9
- N-H: CP(C)C1CC[N]C1N + [H] | 92.8
- C-H: CP(C)[C]1CCNC1N + [H] | 93.4
- C-H: CP(C)C1[CH]CNC1N + [H] | 97.1
- C-H: [CH2]P(C)C1CCNC1N + [H] | 97.7
- N-H: CP(C)C1CCNC1[NH] + [H] | 100.3

**Sc1cccc(Cc2ccccc2)n1**

- C-H: Sc1cccc([CH]c2ccccc2)n1 + [H] | 81.8
- C-S: [SH] + [c]1cccc(Cc2ccccc2)n1 | 85.0
- S-H: [S]c1cccc(Cc2ccccc2)n1 + [H] | 85.6
- C-C: Sc1ccc[c]n1 + [CH2]c1ccccc1 | 88.0
- C-C: [CH2]c1cccc(S)n1 + [c]1ccccc1 | 91.6
- C-H: Sc1c[c]cc(Cc2ccccc2)n1 + [H] | 112.1
- C-H: Sc1cccc(Cc2c[c]ccc2)n1 + [H] | 112.5
- C-H: Sc1cccc(Cc2[c]cccc2)n1 + [H] | 112.6
- C-H: Sc1cccc(Cc2cc[c]cc2)n1 + [H] | 112.9
- C-H: Sc1cc[c]c(Cc2ccccc2)n1 + [H] | 113.9
- C-H: Sc1[c]ccc(Cc2ccccc2)n1 + [H] | 113.9

**C=CCCN=CC1CCC1**

- C-C: [CH2]C=C + [CH2]N=CC1CCC1 | 63.7
- C-N: [CH2]CC=C + [N]=CC1CCC1 | 75.7
- C-H: C=CC[CH]N=CC1CCC1 + [H] | 86.0
- C-H: C=C[CH]CN=CC1CCC1 + [H] | 86.5
- C-H: C=CCCN=C[C]1CCC1 + [H] | 87.4
- C-C: [CH]=NCCC=C + [CH]1CCC1 | 91.4
- C-H: C=CCCN=[C]C1CCC1 + [H] | 96.2
- C-H: C=CCCN=CC1C[CH]C1 + [H] | 100.2
- C-H: C=CCCN=CC1[CH]CC1 + [H] | 100.6
- C-C: [CH]=C + [CH2]CN=CC1CCC1 | 101.1
- C-H: C=[C]CCN=CC1CCC1 + [H] | 107.6
- C-H: [CH]=CCCN=CC1CCC1 + [H] | 111.4

**CS(=O)(=O)C1CCN(CO)C(=O)C1**

- C-S: C[S](=O)=O + O=C1C[CH]CCN1CO | 70.9
- C-S: [CH3] + O=C1CC([S](=O)=O)CCN1CO | 72.2
- C-H: CS(=O)(=O)C1C[CH]N(CO)C(=O)C1 + [H] | 91.8
- C-H: CS(=O)(=O)C1CCN([CH]O)C(=O)C1 + [H] | 92.9
- C-O: [CH2]N1CCC(S(C)(=O)=O)CC1=O + [OH] | 92.9
- C-H: CS(=O)(=O)C1[CH]C(=O)N(CO)CC1 + [H] | 95.8
- C-N: CS(=O)(=O)C1CC[N]C(=O)C1 + [CH2]O | 96.3
- C-H: CS(=O)(=O)[C]1CCN(CO)C(=O)C1 + [H] | 97.8
- C-H: CS(=O)(=O)C1[CH]CN(CO)C(=O)C1 + [H] | 101.2
- C-H: [CH2]S(=O)(=O)C1CCN(CO)C(=O)C1 + [H] | 104.8
- O-H: CS(=O)(=O)C1CCN(C[O])C(=O)C1 + [H] | 107.4

**Cc1nn(CCCc2ccc3c(c2)NCC3)nc1C(C)(C)C**

- C-C: C[C](C)c1nn(CCCc2ccc3c(c2)NCC3)nc1C + [CH3] | 77.0
- C-C: [CH2]Cn1nc(C)c(C(C)(C)C)n1 + [CH2]c1ccc2c(c1)NCC2 | 81.7
- N-H: Cc1nn(CCCc2ccc3c(c2)[N]CC3)nc1C(C)(C)C + [H] | 82.9
- C-H: Cc1nn(CCCc2ccc3c(c2)NC[CH]3)nc1C(C)(C)C + [H] | 85.1
- C-H: Cc1nn(CC[CH]c2ccc3c(c2)NCC3)nc1C(C)(C)C + [H] | 86.7
- C-C: [CH2]n1nc(C)c(C(C)(C)C)n1 + [CH2]Cc1ccc2c(c1)NCC2 | 86.9
- C-H: Cc1nn(CCCc2ccc3c(c2)N[CH]C3)nc1C(C)(C)C + [H] | 90.3
- C-H: [CH2]c1nn(CCCc2ccc3c(c2)NCC3)nc1C(C)(C)C + [H] | 92.4
- C-H: Cc1nn([CH]CCc2ccc3c(c2)NCC3)nc1C(C)(C)C + [H] | 92.9
- C-N: CC1=N[N]N=C1C(C)(C)C + [CH2]CCc1ccc2c(c1)NCC2 | 97.1
- C-H: Cc1nn(C[CH]Cc2ccc3c(c2)NCC3)nc1C(C)(C)C + [H] | 99.7
- C-H: [CH2]C(C)(C)c1nn(CCCc2ccc3c(c2)NCC3)nc1C + [H] | 101.1
- C-C: [CH2]CCn1nc(C)c(C(C)(C)C)n1 + [c]1ccc2c(c1)NCC2 | 105.5
- C-C: Cc1[c]nn(CCCc2ccc3c(c2)NCC3)n1 + C[C](C)C | 108.5
- C-C: [CH3] + CC(C)(C)c1[c]nn(CCCc2ccc3c(c2)NCC3)n1 | 110.8
- C-H: Cc1nn(CCCc2c[c]c3c(c2)NCC3)nc1C(C)(C)C + [H] | 112.4
- C-H: Cc1nn(CCCc2[c]cc3c(c2)NCC3)nc1C(C)(C)C + [H] | 112.9
- C-H: Cc1nn(CCCc2[c]c3c(cc2)CCN3)nc1C(C)(C)C + [H] | 113.7

**C#CCC(O)C(O)C(N)=O**

- C-C: C#CC[CH]O + NC(=O)[CH]O | 77.6
- C-C: C#C[CH2] + NC(=O)C(O)[CH]O | 78.3
- C-H: C#CCC(O)[C](O)C(N)=O + [H] | 86.9
- C-C: C#CCC(O)[CH]O + N[C]=O | 87.5
- C-H: C#C[CH]C(O)C(O)C(N)=O + [H] | 90.7
- C-O: C#CCC(O)[CH]C(N)=O + [OH] | 94.8
- C-H: C#CC[C](O)C(O)C(N)=O + [H] | 96.1
- C-O: C#CC[CH]C(O)C(N)=O + [OH] | 100.8
- C-N: C#CCC(O)C(O)[C]=O + [NH2] | 104.5
- O-H: C#CCC(O)C([O])C(N)=O + [H] | 109.0
- O-H: C#CCC([O])C(O)C(N)=O + [H] | 109.3
- N-H: C#CCC(O)C(O)C([NH])=O + [H] | 116.0
- C-C: [C]#C + [CH2]C(O)C(O)C(N)=O | 127.5
- C-H: [C]#CCC(O)C(O)C(N)=O + [H] | 133.0

**Nc1ccncc1Cl**

- N-H: [NH]c1ccncc1Cl + [H] | 96.4
- C-Cl: Nc1[c]cncc1 + [Cl] | 98.4
- C-H: Nc1c[c]ncc1Cl + [H] | 108.1
- C-H: Nc1ccn[c]c1Cl + [H] | 108.2
- C-N: [NH2] + Clc1[c]ccnc1 | 109.2
- C-H: Nc1[c]cncc1Cl + [H] | 113.6